Calculated electron affinities of radicals (gas phase, 298.15 K, ±3 kJ/mol)

radical: anion; electron affinity (kJ/mol)
O=C(OCO)C1CC[N]CC1N(C(=O)CC(F)F)C(F)(F)F: O=C(OCO)C1CC[N-]CC1N(C(=O)CC(F)F)C(F)(F)F; 166.8
O=C(OCO)C1CCNCC1N(C(=O)[CH]C(F)F)C(F)(F)F: O=C(OCO)C1CCNCC1N(C(=O)[CH-]C(F)F)C(F)(F)F; 298.2